## Computed isomers (isolated molecules, 298.15 K)

### C12H21N3O4S (±4 kJ/mol)

{"isomer": "CN[C@@H]1SCN(C(=O)O)C[C@@H]1C(=O)N[C@H]1CCCOC1", "relative_enthalpy_kj_per_mol": 0}
{"isomer": "COC(=O)[C@@H]1CC[C@@H]1NS(=O)(=O)[C@@H]1C[C@@H]2NC[C@@H]2CN1", "relative_enthalpy_kj_per_mol": 248}
{"isomer": "CN[C@@H]1C[C@@](S)(C=O)C(C)(C)[C@@]1(/C=N/O)OC/C=N\\O", "relative_enthalpy_kj_per_mol": 474}

### C8H11N5O2S (±3 kJ/mol)

{"isomer": "NCc1cc(S(N)(=O)=O)cc(C#CNN)n1", "relative_enthalpy_kj_per_mol": 0}
{"isomer": "O=S(=O)(C#C[C@@H]1CNCN1)Nc1cc[nH]n1", "relative_enthalpy_kj_per_mol": 21}

### C12H13N5O2 (±1.2 kJ/mol)

{"isomer": "C(=C\\N1CC[C@@H](Oc2nnno2)C1)/c1cccnc1", "relative_enthalpy_kj_per_mol": 0}
{"isomer": "C(=C/N1CC[C@@H](Oc2nnno2)C1)/c1cccnc1", "relative_enthalpy_kj_per_mol": 8}

### C6H8O6S (±2 kJ/mol)

{"isomer": "CS(=O)(=O)[C@@H]1C[C@@H](C(=O)O)C(=O)O1", "relative_enthalpy_kj_per_mol": 0}
{"isomer": "CS(=O)(=O)C(=O)CCC(=O)C(=O)O", "relative_enthalpy_kj_per_mol": 78}
{"isomer": "COC(=O)C(=O)CC(=O)S(C)(=O)=O", "relative_enthalpy_kj_per_mol": 138}

### C7H9BrO3 (±0.9 kJ/mol)

{"isomer": "CC(=O)OC/C=C/C(=O)CBr", "relative_enthalpy_kj_per_mol": 0}
{"isomer": "CC(=O)OC/C=C\\C(=O)CBr", "relative_enthalpy_kj_per_mol": 4}

### C3H6F3O5P (±2 kJ/mol)

{"isomer": "O=P(O)(O)OC[C@@H](O)C(F)(F)F", "relative_enthalpy_kj_per_mol": 0}
{"isomer": "CO[P@@](=O)(O)OCOC(F)(F)F", "relative_enthalpy_kj_per_mol": 56}